**Computed geometry (isolated molecules, Å, at the energy minimum)**

21
C6H13FO
H 1.43 1.30 0.41
H 0.13 -0.12 -1.31
H 0.55 -3.11 -0.64
H 1.71 -1.49 0.90
C 0.44 0.89 0.58
H 1.30 -2.32 -2.02
H -2.31 -0.05 -0.19
O -2.69 0.83 -0.27
H -0.30 2.87 0.88
C -0.59 1.99 0.30
H -2.61 2.59 0.67
C 1.41 -2.54 -0.96
C 0.33 -0.36 -0.26
C -2.04 1.67 0.66
H -0.56 2.27 -0.75
H 0.40 0.59 1.63
H 2.41 -0.69 -0.49
C 1.55 -1.26 -0.15
H -2.09 1.24 1.67
H 2.30 -3.17 -0.84
F -0.78 -1.11 0.18

Structure: CC[C@@H](F)CCCO

23
C11H10O2
H 0.20 -1.06 -1.55
H 2.58 -1.13 -2.92
H 4.34 0.14 -1.26
C -1.29 -1.27 1.80
C 0.56 0.30 1.08
C -1.45 1.63 -0.68
C -1.75 0.48 0.15
H -0.45 2.04 -0.64
H -2.12 3.04 -2.10
C 1.16 -0.67 -1.24
H -0.89 -2.75 3.24
C -0.88 -0.15 0.97
C 1.41 -0.02 -0.07
H -3.37 1.80 -1.55
C -2.36 2.19 -1.49
C 2.39 -0.70 -1.95
C -0.51 -1.92 2.67
H -2.77 0.12 0.13
H 0.52 -1.61 2.86
H -2.31 -1.60 1.66
O 0.98 0.86 2.07
C 3.29 -0.07 -1.15
O 2.72 0.35 -0.00

Structure: C=C/C=C(/C=C)C(=O)c1ccco1

23
C11H10O2
O -1.28 -1.76 1.60
H -2.30 -3.17 -0.62
H -0.02 -0.32 3.17
C 0.01 1.16 0.17
H -0.42 0.98 -0.81
C -0.71 -1.13 0.73
H -1.59 -3.43 -3.27
O 0.07 -1.15 -1.61
C -1.56 -2.62 -1.17
H 0.40 -1.59 -3.60
H 0.77 2.77 1.43
C 0.02 0.13 1.05
C 0.50 3.44 -0.54
H 2.39 1.17 1.99
C 0.47 2.51 0.42
C -0.78 -1.63 -0.65
C -0.20 -1.85 -2.75
C 1.74 0.72 2.74
H 2.10 0.70 3.76
C -1.19 -2.75 -2.54
H 0.81 4.45 -0.34
H 0.20 3.20 -1.56
C 0.57 0.18 2.42

Structure: C=C/C=C(\C=C)C(=O)c1ccco1